# Reaction thermochemistry, computed (isolated molecules, 298.15 K, ±0.4 to 0.7 kcal/mol)

reaction	ΔH (kcal/mol)	Gibbs energy of reaction (kcal/mol)
NCc1ccc(O)cn1 + nitric acid (O[N+](=O)[O-]) ⇌ NCc1cc([N+](=O)[O-])c(O)cn1 + water (O)	-31.6	-29.7
NCc1ccc(O)cn1 + chlorine (ClCl) ⇌ NCc1ccc(O)c(Cl)n1 + hydrogen chloride (Cl)	-33.2	-32.4
NCc1ccc(O)cn1 + chlorine (ClCl) ⇌ NC(Cl)c1ccc(O)cn1 + hydrogen chloride (Cl)	-35.3	-34.4
NCc1ccc(O)cn1 + nitric acid (O[N+](=O)[O-]) ⇌ NCc1ncc(O)cc1[N+](=O)[O-] + water (O)	-26.5	-24.6
NCc1ccc(O)cn1 + chlorine (ClCl) ⇌ NCc1ncc(O)cc1Cl + hydrogen chloride (Cl)	-28.7	-28.3
CC(N)Cl + methane (C) ⇌ ethane (CC) + NCCl	6.8	5.8
CC(N)Cl + water (O) ⇌ CC(N)O + hydrogen chloride (Cl)	4.7	5.2
CC(N)Cl + chlorine (ClCl) ⇌ NC(Cl)CCl + hydrogen chloride (Cl)	-26.5	-25.9
CC(N)Cl ⇌ C=CN + hydrogen chloride (Cl)	17.4	6.9
CC(N)Cl + chlorine (ClCl) ⇌ CC(N)(Cl)Cl + hydrogen chloride (Cl)	-27.1	-26.4